Calculated bond strengths (isolated molecules, 298.15 K, ±2 kJ/mol)

Fc1nc(C2CC2)c[nH]1:

| bond | radicals formed | bond dissociation enthalpy (kJ/mol) |
| --- | --- | --- |
| C-F | [F] (fluorine atom) + [c]1nc(C2CC2)c[nH]1 | 534.9 |
| C-H | Fc1nc(C2CC2)[c][nH]1 + [H] (hydrogen atom) | 504.9 |
| C-C | Fc1n[c]c[nH]1 + [CH]1CC1 | 497.5 |
| C-H | Fc1nc(C2[CH]C2)c[nH]1 + [H] (hydrogen atom) | 459.8 |
| C-H | Fc1nc([C]2CC2)c[nH]1 + [H] (hydrogen atom) | 413.9 |
| N-H | FC1=NC(C2CC2)=C[N]1 + [H] (hydrogen atom) | 355.4 |

O=C(O)C(O)C(=O)O:

| bond | radicals formed | bond dissociation enthalpy (kJ/mol) |
| --- | --- | --- |
| O-H | [O]C(=O)C(O)C(=O)O + [H] (hydrogen atom) | 479.9 |
| O-H | [O]C(C(=O)O)C(=O)O + [H] (hydrogen atom) | 477.4 |
| C-O | O=[C]C(O)C(=O)O + [OH] (hydroxyl radical) | 469.9 |
| C-O | O=C(O)[CH]C(=O)O + [OH] (hydroxyl radical) | 373.9 |
| C-H | O=C(O)[C](O)C(=O)O + [H] (hydrogen atom) | 338.9 |
| C-C | O=[C]O + O=C(O)[CH]O | 317.5 |

COCCC(Br)Cc1ccccc1:

| bond | radicals formed | bond dissociation enthalpy (kJ/mol) |
| --- | --- | --- |
| C-H | COCCC(Br)Cc1cc[c]cc1 + [H] (hydrogen atom) | 472.6 |
| C-H | COCCC(Br)Cc1[c]cccc1 + [H] (hydrogen atom) | 471.1 |
| C-H | COCCC(Br)Cc1c[c]ccc1 + [H] (hydrogen atom) | 471.1 |
| C-C | [CH2]C(Br)CCOC + [c]1ccccc1 (phenyl radical) | 422.3 |
| C-H | COC[CH]C(Br)Cc1ccccc1 + [H] (hydrogen atom) | 410.3 |
| C-H | COCC[C](Br)Cc1ccccc1 + [H] (hydrogen atom) | 405.9 |
| C-H | [CH2]OCCC(Br)Cc1ccccc1 + [H] (hydrogen atom) | 404.3 |
| C-H | CO[CH]CC(Br)Cc1ccccc1 + [H] (hydrogen atom) | 398.7 |
| C-C | [CH2]COC + Br[CH]Cc1ccccc1 | 381.7 |
| C-H | COCCC(Br)[CH]c1ccccc1 + [H] (hydrogen atom) | 366.7 |
| C-O | C[O] (methoxy radical) + [CH2]CC(Br)Cc1ccccc1 | 362.0 |
| C-C | [CH2]OC + [CH2]C(Br)Cc1ccccc1 | 359.0 |
| C-O | [CH3] (methyl radical) + [O]CCC(Br)Cc1ccccc1 | 351.6 |
| C-C | COCC[CH]Br + [CH2]c1ccccc1 (benzyl radical) | 326.6 |
| C-Br | COCC[CH]Cc1ccccc1 + [Br] (bromine atom) | 304.7 |

NC1CC(S)CCC1=O:

| bond | radicals formed | bond dissociation enthalpy (kJ/mol) |
| --- | --- | --- |
| N-H | [NH]C1CC(S)CCC1=O + [H] (hydrogen atom) | 422.9 |
| C-H | NC1[CH]C(S)CCC1=O + [H] (hydrogen atom) | 410.3 |
| C-H | NC1CC(S)[CH]CC1=O + [H] (hydrogen atom) | 409.6 |
| C-H | NC1CC(S)C[CH]C1=O + [H] (hydrogen atom) | 389.7 |
| C-H | NC1C[C](S)CCC1=O + [H] (hydrogen atom) | 389.3 |
| S-H | NC1CC([S])CCC1=O + [H] (hydrogen atom) | 366.6 |
| C-N | [NH2] (amino radical) + O=C1[CH]CC(S)CC1 | 331.1 |
| C-H | N[C]1CC(S)CCC1=O + [H] (hydrogen atom) | 311.4 |
| C-S | NC1C[CH]CCC1=O + [SH] (sulfanyl radical) | 309.9 |

CC(S)CCC=O:

| bond | radicals formed | bond dissociation enthalpy (kJ/mol) |
| --- | --- | --- |
| C-H | [CH2]C(S)CCC=O + [H] (hydrogen atom) | 422.2 |
| C-H | CC(S)[CH]CC=O + [H] (hydrogen atom) | 413.5 |
| C-H | C[C](S)CCC=O + [H] (hydrogen atom) | 392.7 |
| C-H | CC(S)C[CH]C=O + [H] (hydrogen atom) | 382.6 |
| C-H | CC(S)CC[C]=O + [H] (hydrogen atom) | 375.1 |
| S-H | CC([S])CCC=O + [H] (hydrogen atom) | 366.5 |
| C-C | [CH2]CC(C)S + [CH]=O (formyl radical) | 354.0 |
| C-C | [CH3] (methyl radical) + O=CCC[CH]S | 353.9 |
| C-C | C[CH]S + [CH2]CC=O | 351.8 |
| C-C | [CH2]C(C)S + [CH2]C=O | 346.1 |
| C-S | C[CH]CCC=O + [SH] (sulfanyl radical) | 312.9 |

COC(=O)CS(=O)(=O)NCC(N)=O:

| bond | radicals formed | bond dissociation enthalpy (kJ/mol) |
| --- | --- | --- |
| N-H | COC(=O)CS(=O)(=O)NCC([NH])=O + [H] (hydrogen atom) | 470.8 |
| N-H | COC(=O)CS(=O)(=O)[N]CC(N)=O + [H] (hydrogen atom) | 442.2 |
| C-O | C[O] (methoxy radical) + NC(=O)CNS(=O)(=O)C[C]=O | 423.7 |
| C-N | COC(=O)CS(=O)(=O)NC[C]=O + [NH2] (amino radical) | 419.8 |
| C-H | [CH2]OC(=O)CS(=O)(=O)NCC(N)=O + [H] (hydrogen atom) | 419.4 |
| C-H | COC(=O)[CH]S(=O)(=O)NCC(N)=O + [H] (hydrogen atom) | 412.3 |
| C-C | CO[C]=O + [CH2]S(=O)(=O)NCC(N)=O | 393.7 |
| C-O | [CH3] (methyl radical) + NC(=O)CNS(=O)(=O)CC([O])=O | 377.0 |
| C-N | COC(=O)CS([NH])(=O)=O + [CH2]C(N)=O | 371.9 |
| C-H | COC(=O)CS(=O)(=O)N[CH]C(N)=O + [H] (hydrogen atom) | 370.3 |
| C-C | [CH2]NS(=O)(=O)CC(=O)OC + N[C]=O | 347.7 |
| N-S | COC(=O)C[S](=O)=O + [NH]CC(N)=O | 317.4 |
| C-S | [CH2]C(=O)OC + NC(=O)CN[S](=O)=O | 289.1 |

CSc1cccc(C(=O)OCCO)c1:

| bond | radicals formed | bond dissociation enthalpy (kJ/mol) |
| --- | --- | --- |
| C-H | CSc1cc[c]c(C(=O)OCCO)c1 + [H] (hydrogen atom) | 477.0 |
| C-H | CSc1[c]ccc(C(=O)OCCO)c1 + [H] (hydrogen atom) | 473.4 |
| C-H | CSc1[c]c(C(=O)OCCO)ccc1 + [H] (hydrogen atom) | 473.1 |
| C-H | CSc1c[c]cc(C(=O)OCCO)c1 + [H] (hydrogen atom) | 472.5 |
| C-C | CSc1c[c]ccc1 + O=[C]OCCO | 451.0 |
| O-H | CSc1cccc(C(=O)OCC[O])c1 + [H] (hydrogen atom) | 445.8 |
| C-O | CSc1cccc([C]=O)c1 + [O]CCO | 418.8 |
| C-H | CSc1cccc(C(=O)O[CH]CO)c1 + [H] (hydrogen atom) | 413.5 |
| C-O | [CH2]COC(=O)c1cccc(SC)c1 + [OH] (hydroxyl radical) | 398.9 |
| C-H | [CH2]Sc1cccc(C(=O)OCCO)c1 + [H] (hydrogen atom) | 394.4 |
| C-H | CSc1cccc(C(=O)OC[CH]O)c1 + [H] (hydrogen atom) | 380.6 |
| C-O | CSc1cccc(C([O])=O)c1 + [CH2]CO | 377.8 |
| C-C | [CH2]OC(=O)c1cccc(SC)c1 + [CH2]O | 363.5 |
| C-S | C[S] + O=C(OCCO)c1c[c]ccc1 | 362.7 |
| C-S | [CH3] (methyl radical) + O=C(OCCO)c1cccc([S])c1 | 285.8 |

CSC1CCCC(S(C)(=O)=O)C1:

| bond | radicals formed | bond dissociation enthalpy (kJ/mol) |
| --- | --- | --- |
| C-H | [CH2]S(=O)(=O)C1CCCC(SC)C1 + [H] (hydrogen atom) | 436.8 |
| C-H | CSC1[CH]CCC(S(C)(=O)=O)C1 + [H] (hydrogen atom) | 417.6 |
| C-H | CSC1C[CH]CC(S(C)(=O)=O)C1 + [H] (hydrogen atom) | 415.0 |
| C-H | CSC1[CH]C(S(C)(=O)=O)CCC1 + [H] (hydrogen atom) | 413.2 |
| C-H | CSC1CC[CH]C(S(C)(=O)=O)C1 + [H] (hydrogen atom) | 409.1 |
| C-H | CSC1CCC[C](S(C)(=O)=O)C1 + [H] (hydrogen atom) | 404.9 |
| C-H | [CH2]SC1CCCC(S(C)(=O)=O)C1 + [H] (hydrogen atom) | 393.2 |
| C-H | CS[C]1CCCC(S(C)(=O)=O)C1 + [H] (hydrogen atom) | 386.5 |
| C-S | [CH3] (methyl radical) + CS(=O)(=O)C1CCCC([S])C1 | 308.8 |
| C-S | C[S] + CS(=O)(=O)C1C[CH]CCC1 | 303.6 |
| C-S | CSC1C[CH]CCC1 + C[S](=O)=O | 301.6 |
| C-S | CSC1CCCC([S](=O)=O)C1 + [CH3] (methyl radical) | 297.7 |